Distorted molecules, computed positions (bohr) and forces (hartree/bohr, ±0.00018). Atoms in the order of the SMILES, hydrogens last

N#C[C@@H](F)Cl:

Energy above the relaxed shape: 0.0040 hartree

6
positions, forces
N -1.491 -0.672 3.869 0.0243 0.0067 -0.0716
C -0.769 -0.399 1.749 -0.0257 -0.0010 0.0776
C 0.044 0.116 -0.839 0.0155 -0.0165 0.0007
F -0.541 2.449 -1.570 -0.0061 0.0118 -0.0013
Cl 3.389 -0.305 -1.056 -0.0057 0.0002 0.0009
H -0.796 -1.266 -2.079 -0.0022 -0.0012 -0.0063

CN(C)C[C@@H](S)C=O:

Energy above the relaxed shape: 0.1100 hartree

19
positions, forces
C 0.432 3.288 0.769 -0.1341 0.0055 -0.1445
N -0.867 0.974 1.130 -0.0117 -0.0068 0.0107
C -1.940 0.959 3.623 0.0756 0.0595 0.0449
C 0.739 -1.179 0.539 -0.0275 0.0093 0.1162
C 1.062 -1.588 -2.042 0.0781 0.0323 -0.0740
S 2.350 -4.692 -2.423 0.0136 -0.0183 -0.0101
C -1.264 -1.555 -3.498 0.0787 0.1506 -0.1322
O -1.415 -0.106 -5.500 0.0007 -0.0625 0.0803
H -1.078 4.727 0.790 0.0120 0.0044 0.0189
H 0.481 3.345 -1.447 0.0215 0.0035 0.0337
H 2.023 3.810 1.503 0.0973 0.0192 0.0571
H -0.302 1.476 5.119 -0.0150 -0.0248 -0.0217
H -2.657 -0.738 4.244 -0.0267 -0.0342 0.0079
H -2.869 2.728 4.225 -0.0210 -0.0140 -0.0235
H -0.182 -2.751 1.427 -0.0140 -0.0172 0.0010
H 2.374 -1.068 1.801 0.0173 0.0007 -0.0139
H 2.594 -0.077 -2.767 -0.0408 -0.0344 0.0050
H 3.170 -4.528 -4.856 -0.0057 0.0030 0.0106
H -2.649 -2.627 -3.043 -0.0982 -0.0757 0.0336

COCC(=O)OC(=O)CC(=O)O:

Energy above the relaxed shape: 0.0515 hartree

20
positions, forces
C -3.772 -5.096 -0.943 -0.0986 0.0320 0.0073
O -4.274 -2.372 -0.829 -0.0209 -0.0276 -0.0232
C -3.102 -1.191 1.108 0.0314 0.0122 0.0063
C -0.268 -1.096 0.599 0.0026 0.0343 -0.0065
O 0.770 -1.554 -1.364 0.0006 -0.0028 0.0261
O 0.818 0.166 2.727 -0.0156 -0.0399 -0.0092
C 3.137 1.151 2.648 0.0111 0.0679 -0.0437
O 4.391 1.523 4.464 0.0064 -0.0178 0.0223
C 3.869 2.632 0.154 0.0482 -0.0954 0.0019
C 1.926 3.986 -1.191 0.1434 -0.0039 -0.0512
O -0.091 4.262 -0.637 -0.1798 0.0195 0.0486
O 2.963 5.060 -3.251 -0.0049 0.0113 -0.0213
H -4.998 -5.828 -2.486 0.0146 0.0069 0.0093
H -4.420 -5.983 0.799 0.0010 0.0008 0.0033
H -1.942 -5.396 -1.212 0.0792 -0.0153 -0.0162
H -3.609 0.879 1.246 -0.0019 -0.0248 -0.0004
H -3.289 -2.188 2.882 -0.0085 0.0026 0.0124
H 4.715 1.018 -1.204 -0.0204 0.0385 0.0251
H 5.489 3.794 0.565 0.0015 0.0057 0.0048
H 1.576 5.935 -4.102 0.0106 -0.0041 0.0044

OCOCOCF:

Energy above the relaxed shape: 0.1087 hartree

14
positions, forces
O -2.416 0.731 2.865 0.0649 -0.0159 0.0554
C -3.037 -0.728 0.842 -0.1391 0.0848 0.0023
O -1.789 -0.024 -1.169 0.0097 -0.0056 -0.0751
C 0.478 -1.360 -1.486 -0.1079 -0.0495 -0.0626
O 1.955 -0.538 0.145 0.1153 -0.0346 0.1288
C 3.213 1.515 -0.173 -0.0731 0.1042 -0.1186
F 4.725 1.530 -2.318 0.0132 -0.0149 0.0091
H -0.686 -0.002 3.452 -0.0520 0.0273 -0.0114
H -5.403 -0.025 0.341 0.0643 -0.0193 0.0162
H -3.360 -2.556 1.340 0.0122 -0.0643 0.0032
H 0.091 -3.319 -1.031 0.0006 -0.0092 -0.0064
H 0.999 -1.165 -3.382 0.0126 0.0052 -0.0299
H 1.740 3.102 -0.751 0.0250 -0.0229 0.0142
H 4.063 2.209 1.324 0.0544 0.0148 0.0748